# Vibrations, calculated (gas phase, harmonic)

## C[C@]1(S)CC[C@H](F)[C@@H](F)N1, C6H11F2NS

Harmonic vibrations (cm^-1): 62, 124, 188, 239, 255, 268, 315, 333, 346, 353, 399, 419, 450, 520, 567, 633, 708, 747, 826, 859, 883, 922, 933, 991, 1026, 1044, 1066, 1105, 1137, 1181, 1190, 1222, 1257, 1287, 1326, 1345, 1372, 1388, 1395, 1415, 1437, 1491, 1493, 1498, 1501, 1520, 2710, 3043, 3064, 3068, 3091, 3116, 3122, 3126, 3128, 3131, 3574
Zero-point energy: 107.5 kcal/mol
Entropy at 298.15 K (vibrations below 60 cm^-1 counted as 60): 407.2 J/(mol K)
Rotational constants (GHz): 1.883, 0.851, 0.721

## C[C@]1(S)CC[C@@H](F)[C@H](F)N1, C6H11F2NS

Harmonic vibrations (cm^-1): 86, 123, 181, 216, 249, 263, 283, 299, 321, 373, 399, 422, 465, 493, 535, 600, 631, 785, 824, 884, 903, 927, 980, 1038, 1051, 1096, 1110, 1120, 1152, 1172, 1191, 1229, 1257, 1285, 1332, 1343, 1361, 1375, 1405, 1414, 1430, 1482, 1492, 1500, 1505, 1520, 2700, 3032, 3037, 3046, 3055, 3079, 3107, 3113, 3114, 3141, 3524
Zero-point energy: 107.3 kcal/mol
Entropy at 298.15 K (vibrations below 60 cm^-1 counted as 60): 408.3 J/(mol K)
Rotational constants (GHz): 1.696, 0.825, 0.742

## C(=C/[C@H]1CCc2cccnc2C1)/C1CCCCC1, C17H23N

Harmonic vibrations (cm^-1): 8, 15, 34, 79, 106, 126, 142, 206, 231, 270, 280, 300, 343, 360, 392, 416, 437, 439, 464, 468, 515, 532, 553, 589, 625, 632, 732, 743, 772, 796, 798, 810, 842, 858, 877, 905, 908, 919, 934, 940, 962, 973, 995, 1006, 1023, 1051, 1059, 1067, 1072, 1082, 1090, 1121, 1123, 1125, 1136, 1162, 1169, 1206, 1208, 1217, 1232, 1253, 1262, 1278, 1281, 1291, 1292, 1304, 1309, 1329, 1330, 1333, 1367, 1372, 1376, 1377, 1386, 1388, 1390, 1399, 1449, 1470, 1480, 1485, 1489, 1489, 1492, 1493, 1496, 1500, 1509, 1620, 1637, 1711, 3008, 3009, 3015, 3016, 3017, 3018, 3021, 3022, 3029, 3047, 3068, 3069, 3072, 3073, 3074, 3080, 3083, 3093, 3111, 3133, 3168, 3172, 3207
Zero-point energy: 229.8 kcal/mol
Entropy at 298.15 K (vibrations below 60 cm^-1 counted as 60): 527.2 J/(mol K)
Rotational constants (GHz): 0.918, 0.169, 0.164

## C=CC/C=C\c1ccc(OC)cc1, C12H14O

Harmonic vibrations (cm^-1): 42, 58, 68, 114, 125, 156, 208, 251, 270, 305, 335, 393, 427, 444, 515, 520, 558, 609, 631, 647, 727, 754, 784, 831, 837, 860, 896, 939, 957, 968, 984, 996, 1022, 1030, 1041, 1082, 1102, 1130, 1183, 1199, 1207, 1213, 1225, 1275, 1291, 1325, 1338, 1348, 1353, 1433, 1447, 1456, 1480, 1486, 1506, 1518, 1554, 1620, 1661, 1688, 1694, 3021, 3022, 3060, 3089, 3139, 3143, 3153, 3158, 3162, 3176, 3190, 3206, 3218, 3239
Zero-point energy: 143.1 kcal/mol
Entropy at 298.15 K (vibrations below 60 cm^-1 counted as 60): 466.4 J/(mol K)
Rotational constants (GHz): 1.612, 0.404, 0.342